Isomers, calculated (isolated molecules, 298.15 K):

C17H25N3S (±0.013 eV)

| isomer | ΔH relative to the lowest isomer listed (eV) |
| --- | --- |
| C(#C[C@@H]1CCCCN1)[C@@H]1CCS[C@H](CCn2ccnc2)C1 | 0.210 |
| C(#C[C@@H]1CCCCN1)[C@@H]1CCS[C@@H](CCn2ccnc2)C1 | 0.147 |
| C(#C[C@@H]1CCCCN1)[C@H]1CCS[C@H](CCn2ccnc2)C1 | 0.103 |
| C(#C[C@@H]1CCCCN1)[C@H]1CCS[C@@H](CCn2ccnc2)C1 | 0.000 |

C14H10N6O (±0.04 eV)

| isomer | ΔH relative to the lowest isomer listed (eV) |
| --- | --- |
| C=CN(C#Cc1ccncc1)Cc1ncc2nonc2n1 | 3.830 |
| NC(=O)c1c(/N=N/c2cncnn2)ccc2ccccc12 | 0.000 |

C11H16N2 (±0.02 eV)

| isomer | ΔH relative to the lowest isomer listed (eV) |
| --- | --- |
| N[C@@H](Cc1ccncc1)C1CCC1 | 0.546 |
| Nc1ccc([C@@H](N)CC2CC2)cc1 | 0.426 |
| C=CCC[C@@H](N)c1ccc(N)cc1 | 0.157 |
| C=CC[C@@H](N)Cc1ccc(N)cc1 | 0.086 |
| C=C(C)[C@@H](N)Cc1ccc(N)cc1 | 0.004 |
| C=C(C)C[C@@H](N)c1ccc(N)cc1 | 0.000 |